## Electron affinities of radicals (computed, isolated molecules, 298.15 K, ±1.8 kJ/mol)

| radical | anion | electron affinity (kJ/mol) |
| --- | --- | --- |
| NC1=NC=C(F)[N]1 | Nc1ncc(F)[n-]1 | 193.1 |